Interaction energies, calculated (isolated molecules, molecules kept rigid in the shapes that they have in contact, zero with the same shapes far apart, from a machine-learned potential, ±0.4 kJ/mol)

**C[C@@H](F)CC=O and hydrogen sulfide, S, C···S**

| distance (Å) | interaction energy (kJ/mol) |
| --- | --- |
| 3.30 | -9 |
| 3.50 | -13 |
| 3.70 | -14 |
| 3.90 | -13 |
| 4.10 | -12 |
| 4.40 | -9 |
| 4.70 | -7 |
| 5.20 | -5 |
| 5.70 | -3 |
| 6.70 | -1 |
| 7.70 | -1 |
| 9.70 | 0 |

**O/C=C/C[SiH3] and uracil, O=c1cc[nH]c(=O)[nH]1, H···O**

| distance (Å) | interaction energy (kJ/mol) |
| --- | --- |
| 1.45 | -21 |
| 1.65 | -47 |
| 1.85 | -53 |
| 2.05 | -50 |
| 2.25 | -43 |
| 2.55 | -33 |
| 2.85 | -24 |
| 3.35 | -14 |
| 3.85 | -8 |
| 4.85 | -3 |
| 5.85 | -2 |
| 7.85 | 0 |